## Calculated enthalpies of isomers of C13H10N2O2 (gas phase, 298.15 K, machine-learned potential, ±0.012 eV)

isomer: ΔH relative to the lowest isomer listed (eV)
- N#Cc1ccc(/C=C/C=C\C=C/[N+](=O)[O-])cc1: 0.185
- N#Cc1ccc(/C=C/C=C/C=C\[N+](=O)[O-])cc1: 0.083
- N#Cc1ccc(/C=C/C=C\C=C\[N+](=O)[O-])cc1: 0.064
- N#Cc1ccc(/C=C/C=C/C=C/[N+](=O)[O-])cc1: 0.000